Relaxed molecules, calculated positions (nm). Atoms in no particular order

atom x y z
C1 -0.1155 -0.0170 0.1066
H2 -0.0905 0.1506 -0.1470
H3 0.1300 0.0616 0.0180
O4 -0.0205 0.2166 -0.1433
H5 -0.1000 -0.2502 0.2522
H6 -0.0743 -0.0477 0.3793
C7 0.1005 0.1503 -0.1748
H8 -0.2227 -0.0050 0.1230
H9 0.2199 -0.0159 -0.1117
H10 0.0197 -0.1336 -0.1930
C11 0.1237 0.0287 -0.0856
H12 -0.0718 0.0829 0.1058
C13 0.0145 -0.0724 -0.1036
H14 -0.1626 -0.1660 -0.0485
Si15 -0.0436 -0.1137 0.2507
H16 0.1015 0.1198 -0.2801
H17 0.1029 -0.1230 0.2348
H18 0.1796 0.2235 -0.1604
C19 -0.0906 -0.0892 -0.0224

Bonds of each atom but hydrogen, with their lengths:
C1: H8 0.1091, H12 0.1090, Si15 0.1878, C19 0.1499
O4: H2 0.0963, C7 0.1415
C7: O4 0.1415, C11 0.1526, H16 0.1096, H18 0.1087
C11: H3 0.1089, C7 0.1526, H9 0.1092, C13 0.1499
C13: H10 0.1085, C11 0.1499, C19 0.1339
Si15: C1 0.1878, H5 0.1477, H6 0.1478, H17 0.1477
C19: C1 0.1499, C13 0.1339, H14 0.1085

Double bond: C13=C19

SMILES: OCC/C=C\C[SiH3]

Atoms in the order of the SMILES: O4, C7, C11, C13, C19, C1, Si15

---

atom x y z
H1 -0.2185 -0.0192 -0.0496
H2 -0.2144 -0.0895 0.2872
H3 -0.3647 -0.0887 0.1887
C4 -0.0210 0.0375 0.0111
H5 -0.0010 -0.0703 -0.1769
H6 0.4564 -0.0004 -0.1439
C7 0.2658 -0.0631 -0.2157
C8 0.3990 -0.0515 -0.2198
S9 -0.2357 0.1060 0.1572
O10 -0.1376 0.1734 0.2372
C11 0.1880 -0.0075 -0.1075
O12 -0.3484 0.1775 0.1048
Cl13 0.4940 -0.1175 -0.3466
C14 0.0538 -0.0182 -0.0991
H15 -0.3528 0.0135 0.3343
H16 0.0336 0.0902 0.0885
H17 0.2415 0.0452 -0.0293
H18 0.2143 -0.1159 -0.2949
C19 -0.2979 -0.0301 0.2511
C20 -0.1542 0.0289 0.0229

Bonds of each atom but hydrogen, with their lengths:
C4: C14 0.1444, H16 0.1084, C20 0.1340
C7: C8 0.1338, C11 0.1444, H18 0.1082
C8: H6 0.1080, C7 0.1338, Cl13 0.1716
S9: O10 0.1434, O12 0.1434, C19 0.1767, C20 0.1750
O10: S9 0.1434
C11: C7 0.1444, C14 0.1349, H17 0.1084
O12: S9 0.1434
Cl13: C8 0.1716
C14: C4 0.1444, H5 0.1085, C11 0.1349
C19: H2 0.1086, H3 0.1086, S9 0.1767, H15 0.1088
C20: H1 0.1082, C4 0.1340, S9 0.1750

Double bonds: C4=C20, C7=C8, S9=O10, S9=O12, C11=C14

SMILES: CS(=O)(=O)/C=C/C=C/C=C/Cl

Atoms in the order of the SMILES: C19, S9, O12, O10, C20, C4, C14, C11, C7, C8, Cl13

---

atom x y z
O1 0.0069 0.0286 0.1322
C2 0.0152 -0.0994 0.0717
H3 -0.1468 0.1349 0.0057
H4 -0.1621 0.1767 -0.1623
H5 0.0523 -0.2401 0.1954
O6 0.0646 0.0826 -0.2212
C7 0.0748 0.0157 0.0054
C8 0.0088 0.0789 -0.1135
N9 -0.1162 0.1253 -0.0894
O10 0.1002 -0.1901 0.1290
H11 0.1824 0.0254 0.0089
H12 -0.0802 -0.1385 0.0382

Bonds of each atom but hydrogen, with their lengths:
O1: C2 0.1418, C7 0.1444
C2: O1 0.1418, C7 0.1456, O10 0.1369, H12 0.1084
O6: C8 0.1214
C7: O1 0.1444, C2 0.1456, C8 0.1500, H11 0.1081
C8: O6 0.1214, C7 0.1500, N9 0.1355
N9: H3 0.1004, H4 0.1003, C8 0.1355
O10: C2 0.1369, H5 0.0959

Double bond: O6=C8

SMILES: NC(=O)[C@H]1O[C@@H]1O

Atoms in the order of the SMILES: N9, C8, O6, C7, O1, C2, O10

---

atom x y z
H1 0.5494 -0.1174 0.0579
C2 -0.1903 0.0051 -0.1450
H3 0.5260 -0.2754 0.1372
C4 -0.1720 0.1279 0.1036
F5 -0.5244 -0.0134 -0.0884
H6 -0.1979 -0.0426 -0.2415
C7 -0.0585 0.0696 0.0469
H8 0.3652 0.0346 -0.0340
F9 -0.4278 0.0095 -0.2795
S10 0.3253 -0.1959 0.0440
C11 -0.3025 0.0637 -0.0874
C12 0.4851 -0.1756 0.1236
C13 -0.0689 0.0082 -0.0781
C14 0.1828 0.0300 0.0731
H15 -0.1648 0.1758 0.2004
O16 0.3533 -0.2485 -0.0913
C17 0.2931 -0.0207 0.0253
C18 -0.4355 0.0604 -0.1563
F19 -0.4883 0.1831 -0.1672
H20 0.4716 -0.1263 0.2196
H21 0.0183 -0.0378 -0.1227
C22 0.0685 0.0735 0.1207
C23 -0.2936 0.1253 0.0370
H24 0.0669 0.1156 0.2206
H25 -0.3810 0.1709 0.0813

Bonds of each atom but hydrogen, with their lengths:
C2: H6 0.1079, C11 0.1391, C13 0.1386
C4: C7 0.1396, H15 0.1082, C23 0.1387
F5: C18 0.1340
C7: C4 0.1396, C13 0.1397, C22 0.1469
F9: C18 0.1335
S10: C12 0.1797, O16 0.1478, C17 0.1791
C11: C2 0.1391, C18 0.1498, C23 0.1391
C12: H1 0.1088, H3 0.1087, S10 0.1797, H20 0.1088
C13: C2 0.1386, C7 0.1397, H21 0.1082
C14: C17 0.1305, C22 0.1312
O16: S10 0.1478
C17: H8 0.1085, S10 0.1791, C14 0.1305
C18: F5 0.1340, F9 0.1335, C11 0.1498, F19 0.1340
F19: C18 0.1340
C22: C7 0.1469, C14 0.1312, H24 0.1084
C23: C4 0.1387, C11 0.1391, H25 0.1081

Double bonds: S10=O16, C14=C17, C14=C22
Aromatic bonds: C2:C11, C2:C13, C4:C7, C4:C23, C7:C13, C11:C23

SMILES: C[S@](=O)C=C=Cc1ccc(C(F)(F)F)cc1

Atoms in the order of the SMILES: C12, S10, O16, C17, C14, C22, C7, C13, C2, C11, C18, F5, F9, F19, C23, C4

---

atom x y z
N1 -0.1220 0.1167 0.2242
O2 0.0016 0.1420 -0.1805
C3 -0.0357 0.0007 0.0040
O4 -0.1382 -0.0424 -0.0752
H5 0.1365 -0.0751 0.1085
N6 0.0464 0.1078 -0.0726
C7 -0.0841 0.0682 0.1264
O8 0.1466 0.1484 -0.0186
Cl9 0.1331 -0.1827 -0.1006
H10 -0.0004 -0.1888 0.0929
C11 0.0585 -0.1124 0.0430
H12 -0.1425 0.0176 -0.1513

Bonds of each atom but hydrogen, with their lengths:
N1: C7 0.1156
O2: N6 0.1217
C3: O4 0.1365, N6 0.1552, C7 0.1479, C11 0.1523
O4: C3 0.1365, H12 0.0970
N6: O2 0.1217, C3 0.1552, O8 0.1208
C7: N1 0.1156, C3 0.1479
O8: N6 0.1208
Cl9: C11 0.1764
C11: C3 0.1523, H5 0.1085, Cl9 0.1764, H10 0.1086

Double bond: O2=N6
Triple bond: N1#C7

SMILES: N#C[C@](O)(CCl)[N+](=O)[O-]

Atoms in the order of the SMILES: N1, C7, C3, O4, C11, Cl9, N6, O2, O8

---

atom x y z
O1 0.0543 0.1742 -0.0118
H2 -0.1791 -0.0323 0.0011
H3 0.1787 -0.1277 -0.2316
H4 0.1223 -0.3050 0.1497
S5 -0.0840 0.0670 0.2856
H6 0.0376 0.1055 0.2450
H7 -0.2758 0.1186 0.1577
C8 0.0142 -0.0050 -0.1646
C9 0.1424 -0.1665 -0.0287
H10 0.0209 0.0591 -0.2524
C11 -0.0194 0.0838 -0.0469
H12 -0.1449 0.2330 0.1231
C13 -0.1697 0.1283 0.1372
C14 0.1489 -0.0739 -0.1416
H15 0.2242 0.0023 -0.1219
H16 -0.0638 -0.0791 -0.1822
C17 0.1307 -0.2402 0.0660
N18 -0.1376 0.0580 0.0159

Bonds of each atom but hydrogen, with their lengths:
O1: C11 0.1218
S5: H6 0.1339, C13 0.1820
C8: H10 0.1089, C11 0.1512, C14 0.1530, H16 0.1090
C9: C14 0.1462, C17 0.1206
C11: O1 0.1218, C8 0.1512, N18 0.1363
C13: S5 0.1820, H7 0.1085, H12 0.1085, N18 0.1438
C14: H3 0.1090, C8 0.1530, C9 0.1462, H15 0.1089
C17: H4 0.1062, C9 0.1206
N18: H2 0.1005, C11 0.1363, C13 0.1438

Double bond: O1=C11
Triple bond: C9#C17

SMILES: C#CCCC(=O)NCS

Atoms in the order of the SMILES: C17, C9, C14, C8, C11, O1, N18, C13, S5

---

atom x y z
H1 0.4174 0.0385 -0.0235
C2 -0.0646 0.0373 -0.0562
H3 0.1285 -0.0731 -0.1764
H4 -0.2623 -0.0103 0.0211
C5 -0.0234 -0.1338 0.1180
O6 -0.2316 0.2976 -0.0107
O7 -0.3342 0.1565 -0.1403
H8 -0.1299 -0.1373 0.1385
O9 0.2181 0.0672 0.0869
N10 0.0018 -0.0733 -0.0117
O11 -0.0274 0.1033 -0.1507
H12 0.1615 -0.1987 -0.0568
C13 -0.1917 0.0722 0.0202
H14 0.0129 -0.2363 0.1160
C15 0.1318 -0.0947 -0.0699
N16 -0.2582 0.1852 -0.0494
C17 0.2367 -0.0057 -0.0065
H18 0.0274 -0.0797 0.1980
H19 -0.1684 0.1055 0.1210
O20 0.3553 -0.0205 -0.0678

Bonds of each atom but hydrogen, with their lengths:
C2: N10 0.1365, O11 0.1211, C13 0.1523
C5: H8 0.1085, N10 0.1453, H14 0.1088, H18 0.1091
O6: N16 0.1218
O7: N16 0.1219
O9: C17 0.1199
N10: C2 0.1365, C5 0.1453, C15 0.1440
O11: C2 0.1211
C13: C2 0.1523, H4 0.1086, N16 0.1484, H19 0.1087
C15: H3 0.1087, N10 0.1440, H12 0.1089, C17 0.1515
N16: O6 0.1218, O7 0.1219, C13 0.1484
C17: O9 0.1199, C15 0.1515, O20 0.1343
O20: H1 0.0964, C17 0.1343

Double bonds: C2=O11, O7=N16, O9=C17

SMILES: CN(CC(=O)O)C(=O)C[N+](=O)[O-]

Atoms in the order of the SMILES: C5, N10, C15, C17, O9, O20, C2, O11, C13, N16, O7, O6

---

atom x y z
H1 -0.1890 0.0485 0.1153
C2 -0.0012 -0.0265 0.0383
C3 0.0894 -0.0167 -0.0843
O4 0.0004 -0.0038 0.2738
H5 -0.0939 -0.1163 -0.3930
C6 -0.1238 0.0631 0.0298
O7 0.1964 0.0225 0.1683
H8 0.0580 0.0153 0.3489
C9 -0.0420 -0.0881 -0.3049
H10 0.1265 0.0855 -0.0936
H11 -0.0390 -0.1288 0.0470
C12 0.0191 -0.0555 -0.2062
C13 0.0783 0.0010 0.1639
Cl14 -0.0780 0.2358 0.0288
H15 0.1765 -0.0803 -0.0697
H16 -0.1777 0.0440 -0.0624

Bonds of each atom but hydrogen, with their lengths:
C2: C3 0.1528, C6 0.1521, H11 0.1094, C13 0.1512
C3: C2 0.1528, H10 0.1091, C12 0.1460, H15 0.1088
O4: H8 0.0966, C13 0.1348
C6: H1 0.1085, C2 0.1521, Cl14 0.1787, H16 0.1085
O7: C13 0.1201
C9: H5 0.1061, C12 0.1206
C12: C3 0.1460, C9 0.1206
C13: C2 0.1512, O4 0.1348, O7 0.1201
Cl14: C6 0.1787

Double bond: O7=C13
Triple bond: C9#C12

SMILES: C#CC[C@H](CCl)C(=O)O

Atoms in the order of the SMILES: C9, C12, C3, C2, C6, Cl14, C13, O7, O4